Fish of single atoms of C, Cl and Mg, C5Cl4Mg5, calculated

Start (Å):
C (5.41, -0.05, -0.07); Mg (1.98, 1.71, -0.03); C (0.35, 2.58, 0.16); Cl (-1.30, 1.65, -0.05); Mg (-2.60, 0.31, 0.06); C (-4.09, -0.91, -0.04); Cl (-5.37, -1.94, 0.03); Mg (-5.44, -0.07, 0.01); C (-5.54, 1.86, -0.01); Cl (-4.18, 0.84, 0.11); Mg (-1.19, -1.68, -0.03); C (0.31, -2.67, -0.11); Cl (2.06, -1.73, 0.06); Mg (3.83, -0.83, 0.12)

Relaxed: C5Cl4Mg5
Energy released: 32.6 eV, ±2%

Relaxed positions (Å):
C 3.56 -2.93 -2.35
Mg 1.24 -0.06 1.44
C -0.27 1.25 0.86
Cl -0.20 3.00 0.34
Mg -2.27 1.63 0.16
C -2.74 -0.04 -1.12
Cl -3.39 -0.48 1.15
Mg -4.74 0.19 -0.85
C -5.48 2.04 -0.16
Cl -4.30 3.10 0.59
Mg -1.03 -0.87 -0.19
C 0.77 -1.75 0.41
Cl 0.93 -3.56 0.89
Mg 2.16 -2.44 -0.95